## Bond dissociation enthalpies (computed, isolated molecules, 298.15 K, from a machine-learned potential, ±2 kJ/mol)

### O=C1CCC([N+](=O)[O-])O1

| bond | radicals formed | bond dissociation enthalpy (kJ/mol) |
| --- | --- | --- |
| C-H | O=C1C[CH]C([N+](=O)[O-])O1 + hydrogen atom, [H] | 417.8 |
| C-H | O=C1CC[C]([N+](=O)[O-])O1 + hydrogen atom, [H] | 402.8 |
| C-H | O=C1[CH]CC([N+](=O)[O-])O1 + hydrogen atom, [H] | 402.6 |
| C-N | O=C1CC[CH]O1 + O=[N+][O-] | 246.1 |

### C#CCC(C=O)COC

| bond | radicals formed | bond dissociation enthalpy (kJ/mol) |
| --- | --- | --- |
| C-H | [C]#CCC(C=O)COC + hydrogen atom, [H] | 561.7 |
| C-C | [C]#C + [CH2]C(C=O)COC | 529.4 |
| C-H | C#CCC(C=O)CO[CH2] + hydrogen atom, [H] | 405.4 |
| C-H | C#CCC([CH]OC)C=O + hydrogen atom, [H] | 399.0 |
| C-H | C#CC[C](C=O)COC + hydrogen atom, [H] | 378.7 |
| C-H | C#C[CH]C(C=O)COC + hydrogen atom, [H] | 378.3 |
| C-H | C#CCC([C]=O)COC + hydrogen atom, [H] | 375.1 |
| C-O | C#CCC([CH2])C=O + methoxy radical, C[O] | 362.8 |
| C-O | C#CCC(C=O)C[O] + methyl radical, [CH3] | 355.7 |
| C-C | C#CC[CH]COC + formyl radical, [CH]=O | 352.9 |
| C-C | C#CC[CH]C=O + [CH2]OC | 329.0 |
| C-C | C#C[CH2] + COC[CH]C=O | 295.4 |

### NCC=CC=CC=O

| bond | radicals formed | bond dissociation enthalpy (kJ/mol) |
| --- | --- | --- |
| C-C | [CH]=CCN + [CH]=CC=O | 498.2 |
| C-H | NCC=CC=[C]C=O + hydrogen atom, [H] | 474.6 |
| C-H | NC[C]=CC=CC=O + hydrogen atom, [H] | 455.3 |
| C-H | NCC=C[C]=CC=O + hydrogen atom, [H] | 431.9 |
| N-H | [NH]CC=CC=CC=O + hydrogen atom, [H] | 419.1 |
| C-H | NCC=[C]C=CC=O + hydrogen atom, [H] | 416.7 |
| C-C | [CH]=CC=CCN + formyl radical, [CH]=O | 415.2 |
| C-C | [CH2]N + [CH]=CC=CC=O | 398.2 |
| C-H | NCC=CC=C[C]=O + hydrogen atom, [H] | 377.6 |
| C-H | N[CH]C=CC=CC=O + hydrogen atom, [H] | 293.8 |
| C-N | amino radical, [NH2] + [CH2]C=CC=CC=O | 269.2 |

### C=CCC(=O)S

| bond | radicals formed | bond dissociation enthalpy (kJ/mol) |
| --- | --- | --- |
| C-H | [CH]=CCC(=O)S + hydrogen atom, [H] | 465.1 |
| C-H | C=[C]CC(=O)S + hydrogen atom, [H] | 454.8 |
| C-C | vinyl radical, [CH]=C + [CH2]C(=O)S | 397.4 |
| S-H | C=CCC(=O)[S] + hydrogen atom, [H] | 371.3 |
| C-H | C=C[CH]C(=O)S + hydrogen atom, [H] | 337.2 |
| C-S | C=CC[C]=O + sulfanyl radical, [SH] | 309.7 |
| C-C | allyl radical, [CH2]C=C + O=[C]S | 276.0 |